Tautomeric equilibria (calculated, gas phase, 298.15 K, ±1.7 to 4 kJ/mol)

tautomer A,tautomer B,ΔH (A to B) (kJ/mol),ΔG (A to B) (kJ/mol)
N=NC1=CC(C(=O)Nc2cccc(F)c2)C=CN1,NNc1cc(C(=O)Nc2cccc(F)c2)ccn1,-144,-145
NNc1cc(C(O)=Nc2cccc(F)c2)ccn1,NNc1cc(C(=O)Nc2cccc(F)c2)ccn1,-42,-42
N=NC1=CC(C(O)=Nc2cccc(F)c2)C=CN1,NNc1cc(C(=O)Nc2cccc(F)c2)ccn1,-160,-161
NN=c1cc(C(O)=Nc2cccc(F)c2)cc[nH]1,NNc1cc(C(=O)Nc2cccc(F)c2)ccn1,-77,-77
N=C1C=CC(=CO)C=C1NN,NNc1cc(C=O)ccc1N,-95,-95
N=C1C=CC(C=O)C=C1NN,NNc1cc(C=O)ccc1N,-116,-113
N=C(O)c1nc(C(O)=Cc2cc(NN)cc(NN)n2)nnc1Cl,NNc1cc(CC(=O)c2nnc(Cl)c(C(N)=O)n2)nc(NN)c1,-41,-44
N=C(O)c1nc(C(=O)Cc2cc(=NN)cc(NN)[nH]2)nnc1Cl,NNc1cc(CC(=O)c2nnc(Cl)c(C(N)=O)n2)nc(NN)c1,-125,-127
N=C(O)c1nc(C(=O)Cc2cc(NN)cc(NN)n2)nnc1Cl,NNc1cc(CC(=O)c2nnc(Cl)c(C(N)=O)n2)nc(NN)c1,-47,-51
NNc1cc(C=C(O)c2nnc(Cl)c(C(N)=O)n2)nc(NN)c1,NNc1cc(CC(=O)c2nnc(Cl)c(C(N)=O)n2)nc(NN)c1,14,12
N=NC1=CC(F)=CNN1,NNc1cc(F)cnn1,-147,-147
NN=c1cc(F)cn[nH]1,NNc1cc(F)cnn1,-13,-10